Tautomers (computed, isolated molecules, 298.15 K, machine-learned potential, ±2 kJ/mol)

| tautomer A | tautomer B | ΔH (A to B) (kJ/mol) | ΔG (A to B) (kJ/mol) |
| --- | --- | --- | --- |
| OCN=C(O)OCBr | O=C(NCO)OCBr | -80 | -82 |
| C=C(O)OC(C)(C)CC(=O)O | CC(=O)OC(C)(C)CC(=O)O | -105 | -110 |
| C=C(O)OC(C)(C)C=C(O)O | CC(=O)OC(C)(C)CC(=O)O | -206 | -209 |
| CC(=O)OC(C)(C)C=C(O)O | CC(=O)OC(C)(C)CC(=O)O | -84 | -86 |
| OC1=CC(C2CC2)CN1Cl | O=C1CC(C2CC2)CN1Cl | -89 | -90 |
| FC(F)(F)C1=COCC1=S | FC(F)(F)c1cocc1S | -27 | -29 |
| N#CC1=Nc2cc(=CO)ccc2=N1 | N#Cc1nc2ccc(C=O)cc2[nH]1 | -118 | -118 |
| N#Cc1nc2cc(C=O)ccc2[nH]1 | N#Cc1nc2ccc(C=O)cc2[nH]1 | 1 | 1 |
| N#CC1=NC2=CC(C=O)C=CC2=N1 | N#Cc1nc2ccc(C=O)cc2[nH]1 | -158 | -155 |
| Clc1ccc(C2CNN=N2)cc1 | Clc1ccc(C2CN=NN2)cc1 | -3 | -2 |
| C#Cc1cnc(Cl)[nH]1 | C#Cc1c[nH]c(Cl)n1 | 3 | 4 |
| Fc1ccc(C(S)=Cc2ccco2)cc1 | Fc1ccc(C(=S)Cc2ccco2)cc1 | 9 | 10 |
| N#CCC=NC=CO | N#CCC=NCC=O | 3 | -1 |
| C=C(O)OC(CCCl)C1CC1 | CC(=O)OC(CCCl)C1CC1 | -114 | -116 |
| C=CC(C)N=CCC(F)(F)F | C=CC(C)NC=CC(F)(F)F | 9 | 11 |
| O=C=CCC1CCC1 | OC#CCC1CCC1 | 125 | 121 |